Conformers, calculated (isolated molecules, atoms numbered as in the SMILES, hydrogens last, ±0.1 kcal/mol)

**NC/C=C/[C@H](O)c1ccc(F)cc1**

conformer	shape	relative energy (kcal/mol)
1	H14-N1-C2-C3 -67°; N1-C2-C3-C4 122°; C3-C4-C5-O6 -119°; C4-C5-O6-H21 50°; C4-C5-C7-C8 -79°	0.00
2	H14-N1-C2-C3 -175°; N1-C2-C3-C4 -123°; C3-C4-C5-O6 -117°; C4-C5-O6-H21 50°; C4-C5-C7-C8 -81°	0.09
3	H14-N1-C2-C3 -67°; N1-C2-C3-C4 -6°; C3-C4-C5-O6 -117°; C4-C5-O6-H21 48°; C4-C5-C7-C8 -79°	0.50
4	H14-N1-C2-C3 60°; N1-C2-C3-C4 -2°; C3-C4-C5-O6 -124°; C4-C5-O6-H21 -173°; C4-C5-C7-C8 -102°	0.63
5	H14-N1-C2-C3 53°; N1-C2-C3-C4 -117°; C3-C4-C5-O6 -123°; C4-C5-O6-H21 -173°; C4-C5-C7-C8 -103°	0.79

**C1CN[C@H]2CSCC[C@H]3CCC[C@@]32C1**

conformer	shape	relative energy (kcal/mol)
1	C5 on C4 axial; C12 on C13 axial; C9 on C13 equatorial	0.00
2	C5 on C4 axial; C12 on C13 axial; C9 on C13 equatorial	0.82
3	differs in other angles	1.98
4	differs in other angles	5.32

**CSc1cc2c(c(B(O)O)c1)C[C@H](C(N)=O)NC2**

conformer	shape	relative energy (kcal/mol)
1	C1-S2-C3-C4 -90°; C6-C7-B8-O9 -156°; C7-B8-O9-H23 5°; C7-B8-O10-H24 178°; C12-C13-C14-N15 26°	0.00
2	C1-S2-C3-C4 87°; C6-C7-B8-O9 29°; C7-B8-O9-H23 179°; C7-B8-O10-H24 5°; C12-C13-C14-N15 106°	1.40
3	C1-S2-C3-C4 -95°; C6-C7-B8-O9 -169°; C7-B8-O9-H23 -178°; C7-B8-O10-H24 180°; C12-C13-C14-N15 -97°	1.85
4	C1-S2-C3-C4 134°; C6-C7-B8-O9 -172°; C7-B8-O9-H23 -177°; C7-B8-O10-H24 178°; C12-C13-C14-N15 112°	3.51

**NCC/C=C/CC1CC1**

conformer	shape	relative energy (kcal/mol)
1	H10-N1-C2-C3 -53°; N1-C2-C3-C4 64°; C2-C3-C4-C5 -111°; C4-C5-C6-C7 -121°; C5-C6-C7-C8 -152°	0.00
2	H10-N1-C2-C3 58°; N1-C2-C3-C4 -65°; C2-C3-C4-C5 115°; C4-C5-C6-C7 -116°; C5-C6-C7-C8 -154°	0.06
3	H10-N1-C2-C3 -52°; N1-C2-C3-C4 64°; C2-C3-C4-C5 -114°; C4-C5-C6-C7 -6°; C5-C6-C7-C8 84°	0.28
4	H10-N1-C2-C3 58°; N1-C2-C3-C4 -66°; C2-C3-C4-C5 114°; C4-C5-C6-C7 -115°; C5-C6-C7-C8 82°	0.32
5	H10-N1-C2-C3 65°; N1-C2-C3-C4 176°; C2-C3-C4-C5 118°; C4-C5-C6-C7 -118°; C5-C6-C7-C8 -83°	0.83

**C=C[C@H](Br)OC(C)=N**

conformer	shape	relative energy (kcal/mol)
1	C1-C2-C3-Br4 122°; C2-C3-O5-C6 -158°; C3-O5-C6-C7 -175°	0.00
2	C1-C2-C3-Br4 -111°; C2-C3-O5-C6 -158°; C3-O5-C6-C7 -175°	0.07
3	C1-C2-C3-Br4 -10°; C2-C3-O5-C6 -154°; C3-O5-C6-C7 -175°	1.41
4	C1-C2-C3-Br4 -122°; C2-C3-O5-C6 -98°; C3-O5-C6-C7 -180°	1.76

**C=CC/C=C/COC(C)=O**

conformer	shape	relative energy (kcal/mol)
1	C1-C2-C3-C4 8°; C2-C3-C4-C5 -117°; C4-C5-C6-O7 -115°; C5-C6-O7-C8 80°; C6-O7-C8-C9 -176°	0.00
2	C1-C2-C3-C4 -117°; C2-C3-C4-C5 -118°; C4-C5-C6-O7 -123°; C5-C6-O7-C8 -180°; C6-O7-C8-C9 180°	0.69